# Enthalpies of isomers, calculated (isolated molecules, 298.15 K)

## C12H14O4 (±0.3 kcal/mol)

isomer	relative enthalpy (kcal/mol)
COc1ccc(/C=C/OCCC(=O)O)cc1	0.0
COc1ccc(/C=C\OCCC(=O)O)cc1	0.1

## C11H16O (±0.2 kcal/mol)

isomer	relative enthalpy (kcal/mol)
C=C(C)[C@H]1CC[C@H](C2CC2)C1=O	0.0
C=C(C)[C@H]1CC[C@@H](C2CC2)C1=O	0.3

## C6H12N2O2 (±0.2 kcal/mol)

isomer	relative enthalpy (kcal/mol)
CC(=O)N/C=C\N(C)CO	0.0
CC(=O)N/C=C/N(C)CO	0.4

## C7H11FO2 (±0.2 kcal/mol)

isomer	relative enthalpy (kcal/mol)
COC/C=C/C(=O)CCF	0.0
COC/C=C\C(=O)CCF	1.0

## C16H22N4O4 (±0.3 kcal/mol)

isomer	relative enthalpy (kcal/mol)
C=C(C(=O)OC)[C@H]1CNC[C@H]2N[C@H](NC(=O)Nc3ccco3)C[C@H]21	0.0
C=C(C(=O)OC)[C@H]1CNC[C@H]2N[C@@H](NC(=O)Nc3ccco3)C[C@@H]21	0.9
C=C(C(=O)OC)[C@H]1CNC[C@H]2N[C@H](NC(=O)Nc3ccco3)C[C@@H]21	1.3
C=C(C(=O)OC)[C@H]1CNC[C@@H]2N[C@H](NC(=O)Nc3ccco3)C[C@H]21	1.8

## C12H20N6OS2 (±0.3 kcal/mol)

isomer	relative enthalpy (kcal/mol)
CN(c1cnn[nH]1)[C@]12NCOCCC[C@H]1[C@@H]1SCS[C@@H]1N2	0.0
CN(c1cnn[nH]1)[C@]12NCOCCC[C@@H]1[C@H]1SCS[C@H]1N2	0.7
CN(c1cnn[nH]1)[C@]12NCOCCC[C@H]1[C@H]1SCS[C@H]1N2	3.0
CN(c1cnn[nH]1)[C@]12NCOCCC[C@H]1[C@@H]1SCS[C@H]1N2	8.6

## C9H16BrNO4S (±0.3 kcal/mol)

isomer	relative enthalpy (kcal/mol)
CS[C@]1(C(=O)O)[C@H](O)C[C@](O)(Br)[C@]1(C)CN	0.0
CS[C@]1(C(=O)O)[C@H](O)C[C@](O)(Br)[C@@]1(C)CN	0.8
CS[C@]1(C(=O)O)[C@H](O)C[C@@](O)(Br)[C@@]1(C)CN	2.6
CS[C@]1(C(=O)O)[C@@H](O)C[C@](O)(Br)[C@]1(C)CN	2.7

## C14H16 (±0.6 kcal/mol)

isomer	relative enthalpy (kcal/mol)
C#C[C@@H]1CC[C@@H](c2ccccc2)CC1	0.0
CC#C[C@H]1CC[C@@H](c2ccccc2)C1	2.2
C=C(C)/C=C/[C@H]1C[C@H]1c1ccccc1	6.1
C=C[C@H]1C[C@@H]1/C=C/c1ccc(C)cc1	8.7